# Electron affinities of radicals (calculated, isolated molecules, 298.15 K, ±0.02 eV)

radical,anion,electron affinity (eV)
CO[C]1CC(C(F)(F)F)OC1=O,CO[C-]1CC(C(F)(F)F)OC1=O,1.736